Enthalpies of homolysis, computed (isolated molecules, 298.15 K, ±0.019 eV)

FC1=NOCC1:

bond,radicals formed,enthalpy of homolysis (eV)
C-H,FC1=NOC[CH]1 + [H],3.634
C-H,FC1=NO[CH]C1 + [H],4.057
C-F,[F] + [C]1=NOCC1,5.411

FCC1=NOCC1:

bond,radicals formed,enthalpy of homolysis (eV)
C-H,FCC1=NOC[CH]1 + [H],3.647
C-H,F[CH]C1=NOCC1 + [H],3.736
C-H,FCC1=NO[CH]C1 + [H],4.062
C-F,[F] + [CH2]C1=NOCC1,4.181
C-C,[CH2]F + [C]1=NOCC1,4.584